Calculated bond strengths (gas phase, 298.15 K, ±0.6 kcal/mol)

CC(=O)c1cc2ccc(Cl)cc2o1:

bond: radicals formed; bond dissociation enthalpy (kcal/mol)
- C-C: [CH3] (methyl radical) + O=[C]c1cc2ccc(Cl)cc2o1; 87.4
- C-C: C[C]=O (acetyl radical) + Clc1ccc2c[c]oc2c1; 105.9
- C-Cl: CC(=O)c1cc2cc[c]cc2o1 + [Cl] (chlorine atom); 96.6
- C-H: [CH2]C(=O)c1cc2ccc(Cl)cc2o1 + [H] (hydrogen atom); 95.9
- C-H: CC(=O)c1[c]c2ccc(Cl)cc2o1 + [H] (hydrogen atom); 121.4
- C-H: CC(=O)c1cc2[c]cc(Cl)cc2o1 + [H] (hydrogen atom); 114.0
- C-H: CC(=O)c1cc2c[c]c(Cl)cc2o1 + [H] (hydrogen atom); 115.0
- C-H: CC(=O)c1cc2ccc(Cl)[c]c2o1 + [H] (hydrogen atom); 117.0

CC(=O)c1cc2ccc(S(C)(=O)=O)cc2o1:

- C-C: [CH3] (methyl radical) + CS(=O)(=O)c1ccc2cc([C]=O)oc2c1; 88.0
- C-C: C[C]=O (acetyl radical) + CS(=O)(=O)c1ccc2c[c]oc2c1; 105.4
- C-S: CC(=O)c1cc2cc[c]cc2o1 + C[S](=O)=O; 83.0
- C-S: CC(=O)c1cc2ccc([S](=O)=O)cc2o1 + [CH3] (methyl radical); 71.9
- C-H: [CH2]C(=O)c1cc2ccc(S(C)(=O)=O)cc2o1 + [H] (hydrogen atom); 95.8
- C-H: CC(=O)c1[c]c2ccc(S(C)(=O)=O)cc2o1 + [H] (hydrogen atom); 121.7
- C-H: CC(=O)c1cc2[c]cc(S(C)(=O)=O)cc2o1 + [H] (hydrogen atom); 114.2
- C-H: CC(=O)c1cc2c[c]c(S(C)(=O)=O)cc2o1 + [H] (hydrogen atom); 115.0
- C-H: [CH2]S(=O)(=O)c1ccc2cc(C(C)=O)oc2c1 + [H] (hydrogen atom); 104.2
- C-H: CC(=O)c1cc2ccc(S(C)(=O)=O)[c]c2o1 + [H] (hydrogen atom); 117.1

CC(=O)c1cc2ccccc2o1:

- C-C: [CH3] (methyl radical) + O=[C]c1cc2ccccc2o1; 87.2
- C-C: C[C]=O (acetyl radical) + [c]1cc2ccccc2o1; 105.8
- C-H: [CH2]C(=O)c1cc2ccccc2o1 + [H] (hydrogen atom); 96.0
- C-H: CC(=O)c1[c]c2ccccc2o1 + [H] (hydrogen atom); 121.1
- C-H: CC(=O)c1cc2[c]cccc2o1 + [H] (hydrogen atom); 113.7
- C-H: CC(=O)c1cc2c[c]ccc2o1 + [H] (hydrogen atom); 113.4
- C-H: CC(=O)c1cc2cc[c]cc2o1 + [H] (hydrogen atom); 113.1
- C-H: CC(=O)c1cc2ccc[c]c2o1 + [H] (hydrogen atom); 115.2

CC(=O)c1ccc2cc(Br)oc2c1:

- C-C: [CH3] (methyl radical) + O=[C]c1ccc2cc(Br)oc2c1; 85.0
- C-C: C[C]=O (acetyl radical) + Brc1cc2cc[c]cc2o1; 98.6
- C-Br: CC(=O)c1ccc2c[c]oc2c1 + [Br] (bromine atom); 85.9
- C-H: [CH2]C(=O)c1ccc2cc(Br)oc2c1 + [H] (hydrogen atom); 96.8
- C-H: CC(=O)c1[c]cc2cc(Br)oc2c1 + [H] (hydrogen atom); 112.4
- C-H: CC(=O)c1c[c]c2cc(Br)oc2c1 + [H] (hydrogen atom); 113.7
- C-H: CC(=O)c1ccc2[c]c(Br)oc2c1 + [H] (hydrogen atom); 121.4
- C-H: CC(=O)c1[c]c2oc(Br)cc2cc1 + [H] (hydrogen atom); 114.4

CC(=O)c1ccc2cc(C#N)oc2c1:

- C-C: [CH3] (methyl radical) + N#Cc1cc2ccc([C]=O)cc2o1; 85.5
- C-C: C[C]=O (acetyl radical) + N#Cc1cc2cc[c]cc2o1; 98.0
- C-C: CC(=O)c1ccc2c[c]oc2c1 + [C]#N; 136.8
- C-H: [CH2]C(=O)c1ccc2cc(C#N)oc2c1 + [H] (hydrogen atom); 96.7
- C-H: CC(=O)c1[c]cc2cc(C#N)oc2c1 + [H] (hydrogen atom); 112.8
- C-H: CC(=O)c1c[c]c2cc(C#N)oc2c1 + [H] (hydrogen atom); 113.9
- C-H: CC(=O)c1ccc2[c]c(C#N)oc2c1 + [H] (hydrogen atom); 121.3
- C-H: CC(=O)c1[c]c2oc(C#N)cc2cc1 + [H] (hydrogen atom); 114.7

CC(=O)c1ccc2cc(C(C)=O)oc2c1:

- C-C: [CH3] (methyl radical) + CC(=O)c1cc2ccc([C]=O)cc2o1; 85.1
- C-C: C[C]=O (acetyl radical) + CC(=O)c1cc2cc[c]cc2o1; 98.3
- C-C: CC(=O)c1ccc2c[c]oc2c1 + C[C]=O (acetyl radical); 105.4
- C-C: CC(=O)c1ccc2cc([C]=O)oc2c1 + [CH3] (methyl radical); 87.6
- C-H: [CH2]C(=O)c1ccc2cc(C(C)=O)oc2c1 + [H] (hydrogen atom); 96.7
- C-H: CC(=O)c1[c]cc2cc(C(C)=O)oc2c1 + [H] (hydrogen atom); 112.5
- C-H: CC(=O)c1c[c]c2cc(C(C)=O)oc2c1 + [H] (hydrogen atom); 113.8
- C-H: CC(=O)c1ccc2[c]c(C(C)=O)oc2c1 + [H] (hydrogen atom); 121.3
- C-H: [CH2]C(=O)c1cc2ccc(C(C)=O)cc2o1 + [H] (hydrogen atom); 95.8
- C-H: CC(=O)c1[c]c2oc(C(C)=O)cc2cc1 + [H] (hydrogen atom); 114.3